Computed reaction enthalpies from bond strengths (gas phase, 298.15 K, bond dissociation enthalpies in kJ/mol, machine-learned potential, ±1.9 kJ/mol):

C#CCCO[N+](=O)[O-] + [H][H] → O=[NH+][O-] + C#CCCO; broken N-O in C#CCCO[N+](=O)[O-] 170, H-H in [H][H] 435; formed N-H in O=[NH+][O-] 294, O-H in C#CCCO 443; ΔH 605 - 737 = -132 kJ/mol

C=C(C)CO[N+](=O)[O-] + [H][H] → O=[NH+][O-] + C=C(C)CO; broken N-O in C=C(C)CO[N+](=O)[O-] 172, H-H in [H][H] 435; formed N-H in O=[NH+][O-] 294, O-H in C=C(C)CO 440; ΔH 607 - 734 = -127 kJ/mol